Computed proton affinities (isolated molecules, 298.15 K, from a machine-learned potential, ±0.5 kcal/mol):

Oc1ccnc(S)c1

ion formed: atom, proton affinity (kcal/mol)
Oc1cc[nH+]c(S)c1: N, 223.3
Oc1ccnc([SH2+])c1: S, 187.9
[OH2+]c1ccnc(S)c1: O, 167.9

CC(=O)NCC(CCF)N(C)C

CC(=O)NCC(CCF)[NH+](C)C: N, 239.9

CC(=O)Nc1cc(-c2ccccc2)cc(F)n1

CC(=O)Nc1cc(-c2ccccc2)cc(F)[nH+]1: N, 224.1
CC(=[OH+])Nc1cc(-c2ccccc2)cc(F)n1: O, 220.7

C=C(C)C=C=CCC#N

C=C(C)C=C=CCC#[NH+]: N, 191.5

CC(C)(C)c1cc(C#N)n[nH]1

CC(C)(C)c1cc(C#N)[nH+][nH]1: N, 207.2
CC(C)(C)c1cc(C#[NH+])n[nH]1: N, 197.4

ON1CCC(C2CC2)C1

O[NH+]1CCC(C2CC2)C1: N, 219.8
[OH2+]N1CCC(C2CC2)C1: O, 188.6